Calculated positions (Å), relaxed molecules. Atoms in no particular order

atom  x (Å)   y (Å)   z (Å)
H1    -0.691  1.668   -0.096
H2    1.007   0.233   -2.712
O3    -1.486  -0.137  0.740
O4    0.512   -1.018  1.668
C5    0.192   -0.088  -1.066
C6    -0.474  0.621   0.060
H7    -0.315  0.722   2.268
H8    0.556   -1.545  0.855
C9    -0.270  0.060   1.415
O10   0.435   -1.270  -1.086
O11   0.536   0.754   -2.048

Bonds of each atom but hydrogen, with their lengths:
O3: C6 1.436, C9 1.405
O4: H8 0.970, C9 1.356
C5: C6 1.488, O10 1.207, O11 1.339
C6: H1 1.081, O3 1.436, C5 1.488, C9 1.481
C9: O3 1.405, O4 1.356, C6 1.481, H7 1.081
O10: C5 1.207
O11: H2 0.967, C5 1.339

Double bond: C5=O10

SMILES: O=C(O)[C@H]1O[C@H]1O

Atoms in the order of the SMILES: O10, C5, O11, C6, O3, C9, O4


atom  x (Å)   y (Å)   z (Å)
H1    -1.420  -0.952  2.136
H2    2.221   2.302   0.781
F3    -3.840  -1.339  1.960
C4    2.280   0.447   -2.066
O5    3.104   1.598   -1.828
F6    -3.306  0.266   0.647
C7    -1.154  -1.290  1.134
C8    1.703   1.546   0.194
H9    0.910   2.020   -0.382
O10   -0.628  0.156   -0.717
H11   2.788   -0.378  -2.548
C12   -0.380  -0.203  0.401
C13   2.664   0.831   -0.711
H14   3.449   0.269   -0.215
S15   0.941   0.437   1.400
F16   -4.368  -1.445  -0.126
C17   -3.432  -1.059  0.715
H18   -0.513  -2.165  1.226
H19   1.276   0.664   -2.403
O20   -2.295  -1.705  0.404

Bonds of each atom but hydrogen, with their lengths:
F3: C17 1.340
C4: O5 1.435, H11 1.082, C13 1.460, H19 1.081
O5: C4 1.435, C13 1.425
F6: C17 1.333
C7: H1 1.090, C12 1.522, H18 1.089, O20 1.417
C8: H2 1.088, H9 1.089, C13 1.501, S15 1.807
O10: C12 1.200
C12: C7 1.522, O10 1.200, S15 1.776
C13: C4 1.460, O5 1.425, C8 1.501, H14 1.085
S15: C8 1.807, C12 1.776
F16: C17 1.316
C17: F3 1.340, F6 1.333, F16 1.316, O20 1.344
O20: C7 1.417, C17 1.344

Double bond: O10=C12

SMILES: O=C(COC(F)(F)F)SC[C@H]1CO1

Atoms in the order of the SMILES: O10, C12, C7, O20, C17, F6, F3, F16, S15, C8, C13, C4, O5


atom  x (Å)   y (Å)   z (Å)
N1    -5.201  1.984   1.941
C2    -0.122  -0.925  -0.933
H3    1.002   1.293   1.357
C4    -1.677  0.875   1.900
C5    -2.550  0.761   -0.323
C6    2.241   0.041   0.149
C7    3.552   -1.429  -1.323
H8    6.537   -2.629  -1.356
H9    -5.768  2.440   1.247
H10   -4.581  1.396   -0.574
C11   -3.957  1.555   1.474
H12   -0.875  0.715   2.607
C13   -3.769  1.248   0.126
H14   3.164   0.423   0.563
H15   -1.040  -1.325  -1.341
H16   -5.160  2.522   2.790
H17   5.753   -3.244  -2.811
C18   1.094   -1.408  -1.390
H19   -2.422  0.553   -1.377
C20   -0.182  0.049   0.069
C21   -2.893  1.361   2.357
C22   2.295   -0.932  -0.854
C23   1.022   0.522   0.600
C24   4.613   -1.851  -1.718
C25   -1.479  0.565   0.552
H26   -3.026  1.578   3.409
C27   5.895   -2.360  -2.193
H28   1.124   -2.167  -2.158
H29   6.412   -1.608  -2.788

Bonds of each atom but hydrogen, with their lengths:
N1: H9 1.006, C11 1.396, H16 1.006
C2: H15 1.081, C18 1.386, C20 1.399
C4: H12 1.081, C21 1.387, C25 1.397
C5: C13 1.387, H19 1.082, C25 1.397
C6: H14 1.081, C22 1.398, C23 1.386
C7: C22 1.431, C24 1.208
C11: N1 1.396, C13 1.395, C21 1.396
C13: C5 1.387, H10 1.082, C11 1.395
C18: C2 1.386, C22 1.399, H28 1.080
C20: C2 1.399, C23 1.398, C25 1.477
C21: C4 1.387, C11 1.396, H26 1.082
C22: C6 1.398, C7 1.431, C18 1.399
C23: H3 1.081, C6 1.386, C20 1.398
C24: C7 1.208, C27 1.459
C25: C4 1.397, C5 1.397, C20 1.477
C27: H8 1.089, H17 1.088, C24 1.459, H29 1.089

Triple bond: C7#C24
Aromatic bonds: C2:C18, C2:C20, C4:C21, C4:C25, C5:C13, C5:C25, C6:C22, C6:C23, C11:C13, C11:C21, C18:C22, C20:C23

SMILES: CC#Cc1ccc(-c2ccc(N)cc2)cc1

Atoms in the order of the SMILES: C27, C24, C7, C22, C6, C23, C20, C25, C5, C13, C11, N1, C21, C4, C2, C18


atom  x (Å)   y (Å)   z (Å)
H1    2.212   0.952   -2.667
H2    3.806   0.291   -2.034
H3    -2.028  -1.698  0.853
C4    -0.237  -1.538  -0.402
C5    -0.883  0.156   1.186
C6    1.999   -0.563  -1.087
B7    -1.908  1.267   1.652
H8    2.572   -1.001  -0.274
O9    -1.523  2.516   2.042
H10   -0.531  -0.332  2.103
H11   0.336   -2.138  0.311
O12   -3.252  1.043   1.719
C13   0.560   -0.289  -0.780
C14   2.731   0.183   -2.109
O15   2.276   -1.150  -2.360
H16   -0.465  -2.163  -1.263
H17   -0.578  2.648   1.973
H18   1.256   0.633   1.064
C19   0.373   0.662   0.421
H20   0.269   1.691   0.073
H21   0.106   0.152   -1.670
H22   -2.133  -0.530  -0.465
H23   -3.491  0.166   1.421
C24   -1.464  -0.955  0.289

Bonds of each atom but hydrogen, with their lengths:
C4: H11 1.094, C13 1.529, H16 1.088, C24 1.524
C5: B7 1.582, H10 1.097, C19 1.555, C24 1.542
C6: H8 1.087, C13 1.497, C14 1.462, O15 1.429
B7: C5 1.582, O9 1.364, O12 1.364
O9: B7 1.364, H17 0.957
O12: B7 1.364, H23 0.957
C13: C4 1.529, C6 1.497, C19 1.543, H21 1.092
C14: H1 1.083, H2 1.083, C6 1.462, O15 1.431
O15: C6 1.429, C14 1.431
C19: C5 1.555, C13 1.543, H18 1.093, H20 1.091
C24: H3 1.090, C4 1.524, C5 1.542, H22 1.094

C13 [C@H]: H21, C6, C19 anticlockwise seen from C4

SMILES: OB(O)[C@H]1CC[C@H]([C@@H]2CO2)C1

Atoms in the order of the SMILES: O9, B7, O12, C5, C24, C4, C13, C6, C14, O15, C19


atom  x (Å)   y (Å)   z (Å)
H1    -0.752  -2.256  1.280
C2    -0.098  -1.414  1.073
H3    -1.868  -0.121  1.091
H4    -0.096  3.078   0.909
H5    -0.442  0.668   -2.192
C6    0.819   -2.562  -0.965
H7    -0.551  -0.653  2.915
C8    -0.886  2.656   -1.180
H9    -1.749  2.439   0.819
C10   -0.768  2.437   0.344
H11   3.190   -1.645  0.032
H12   2.478   -0.801  1.530
H13   0.293   -3.486  -0.719
H14   0.778   0.945   -0.029
H15   1.736   -2.816  -1.491
H16   -1.723  3.245   -1.547
C17   2.329   -1.383  0.632
C18   -0.955  1.122   -1.347
C19   1.103   -1.763  0.272
C20   -0.791  -0.099  0.950
C21   -0.307  0.989   0.052
H22   -1.987  0.772   -1.326
H23   0.039   3.055   -1.592
H24   0.172   -2.000  -1.643
N25   0.036   -0.405  2.129

Bonds of each atom but hydrogen, with their lengths:
C2: H1 1.086, C19 1.485, C20 1.492, N25 1.467
C6: H13 1.091, H15 1.087, C19 1.500, H24 1.093
C8: C10 1.544, H16 1.087, C18 1.545, H23 1.088
C10: H4 1.087, C8 1.544, H9 1.090, C21 1.547
C17: H11 1.082, H12 1.080, C19 1.333
C18: H5 1.088, C8 1.545, C21 1.548, H22 1.090
C19: C2 1.485, C6 1.500, C17 1.333
C20: C2 1.492, H3 1.086, C21 1.491, N25 1.472
C21: C10 1.547, H14 1.089, C18 1.548, C20 1.491
N25: C2 1.467, H7 1.012, C20 1.472

Double bond: C17=C19

SMILES: C=C(C)[C@H]1N[C@H]1C1CCC1

Atoms in the order of the SMILES: C17, C19, C6, C2, N25, C20, C21, C18, C8, C10


atom  x (Å)   y (Å)   z (Å)
H1    2.360   -1.342  1.658
H2    -0.621  -2.443  1.493
O3    0.452   2.230   0.339
H4    -1.812  -1.516  0.570
H5    2.720   0.207   0.892
Si6   0.445   -0.566  0.313
N7    -1.694  2.705   -1.191
H8    -2.491  2.929   -1.754
H9    1.647   -0.873  -1.834
H10   1.693   0.152   2.320
C11   0.865   -1.409  -1.294
C12   -0.122  1.239   -0.078
H13   -0.015  -1.471  -1.930
H14   -1.126  3.423   -0.777
C15   1.945   -0.368  1.396
C16   -0.935  -1.437  1.209
H17   1.228   -2.420  -1.103
C18   -1.365  1.423   -0.962
H19   -1.216  -0.908  2.119
O20   -1.955  0.444   -1.388

Bonds of each atom but hydrogen, with their lengths:
O3: C12 1.219
Si6: C11 1.863, C12 1.932, C15 1.861, C16 1.862
N7: H8 1.001, H14 1.005, C18 1.343
C11: Si6 1.863, H9 1.091, H13 1.088, H17 1.091
C12: O3 1.219, Si6 1.932, C18 1.536
C15: H1 1.091, H5 1.089, Si6 1.861, H10 1.090
C16: H2 1.091, H4 1.088, Si6 1.862, H19 1.089
C18: N7 1.343, C12 1.536, O20 1.220
O20: C18 1.220

Double bonds: O3=C12, C18=O20

SMILES: C[Si](C)(C)C(=O)C(N)=O

Atoms in the order of the SMILES: C16, Si6, C15, C11, C12, O3, C18, N7, O20


atom  x (Å)   y (Å)   z (Å)
C1    -0.997  1.408   -0.287
F2    0.837   0.313   3.821
C3    1.137   -1.757  -2.255
H4    -1.729  1.871   -0.949
H5    -1.301  -0.645  2.808
H6    1.667   0.946   -0.277
H7    -0.788  -2.398  -2.961
H8    -0.081  -0.570  1.528
C9    0.025   0.997   2.971
C10   -0.247  -1.667  -2.375
C11   1.825   -0.814  -1.501
H12   1.673   -2.557  -2.744
H13   -0.595  1.674   3.556
F14   0.837   1.754   2.180
C15   -0.764  0.024   2.136
H16   -0.316  2.181   0.062
S17   -2.008  0.817   1.107
C18   1.131   0.214   -0.869
H19   -2.015  -0.582  -1.824
H20   2.900   -0.879  -1.401
C21   -0.937  -0.643  -1.742
C22   -0.253  0.311   -0.986

Bonds of each atom but hydrogen, with their lengths:
C1: H4 1.090, H16 1.088, S17 1.821, C22 1.499
F2: C9 1.360
C3: C10 1.392, C11 1.390, H12 1.080
C9: F2 1.360, H13 1.089, F14 1.363, C15 1.505
C10: C3 1.392, H7 1.082, C21 1.388
C11: C3 1.390, C18 1.392, H20 1.082
F14: C9 1.363
C15: H5 1.090, H8 1.090, C9 1.505, S17 1.799
S17: C1 1.821, C15 1.799
C18: H6 1.083, C11 1.392, C22 1.392
C21: C10 1.388, H19 1.083, C22 1.396
C22: C1 1.499, C18 1.392, C21 1.396

Aromatic bonds: C3:C10, C3:C11, C10:C21, C11:C18, C18:C22, C21:C22

SMILES: FC(F)CSCc1ccccc1

Atoms in the order of the SMILES: F14, C9, F2, C15, S17, C1, C22, C18, C11, C3, C10, C21


atom  x (Å)   y (Å)   z (Å)
C1    1.981   -0.486  1.664
H2    -0.906  0.913   -2.776
C3    0.830   -0.588  0.764
H4    -1.077  -1.208  -1.737
O5    1.650   -0.742  3.018
C6    -1.124  1.370   -1.805
H7    -0.182  1.590   -1.297
H8    -1.677  2.291   -1.958
O9    -1.943  0.525   -1.026
H10   2.435   0.502   1.551
H11   2.732   -1.226  1.394
H12   -2.099  -1.340  -0.300
C13   -1.343  -0.729  -0.789
C14   -0.150  -0.653  0.063
H15   0.876   -0.217  3.234

Bonds of each atom but hydrogen, with their lengths:
C1: C3 1.465, O5 1.417, H10 1.093, H11 1.088
C3: C1 1.465, C14 1.207
O5: C1 1.417, H15 0.960
C6: H2 1.095, H7 1.093, H8 1.085, O9 1.411
O9: C6 1.411, C13 1.410
C13: H4 1.095, O9 1.410, H12 1.088, C14 1.468
C14: C3 1.207, C13 1.468

Triple bond: C3#C14

SMILES: COCC#CCO

Atoms in the order of the SMILES: C6, O9, C13, C14, C3, C1, O5